# Bond strengths, computed (gas phase, 298.15 K, ±0.5 kcal/mol)

## CC(C)(C)CSCC#N

| bond | radicals formed | bond dissociation enthalpy (kcal/mol) |
| --- | --- | --- |
| C-S | CC(C)(C)C[S] + [CH2]C#N | 64.2 |
| C-S | [CH2]C(C)(C)C + N#CC[S] | 76.9 |
| C-C | tert-butyl radical, C[C](C)C + [CH2]SCC#N | 81.2 |
| C-H | CC(C)(C)CS[CH]C#N + hydrogen atom, [H] | 83.6 |
| C-C | methyl radical, [CH3] + C[C](C)CSCC#N | 84.9 |
| C-H | CC(C)(C)[CH]SCC#N + hydrogen atom, [H] | 95.0 |
| C-H | [CH2]C(C)(C)CSCC#N + hydrogen atom, [H] | 102.6 |
| C-C | [CH2]SCC(C)(C)C + [C]#N | 111.1 |

## O=C(OCS)OCC1CCC1

| bond | radicals formed | bond dissociation enthalpy (kcal/mol) |
| --- | --- | --- |
| C-S | [CH2]OC(=O)OCC1CCC1 + sulfanyl radical, [SH] | 75.0 |
| C-O | [O]C(=O)OCC1CCC1 + [CH2]S | 83.4 |
| S-H | O=C(OC[S])OCC1CCC1 + hydrogen atom, [H] | 87.9 |
| C-O | [O]C(=O)OCS + [CH2]C1CCC1 | 90.6 |
| C-C | [CH2]OC(=O)OCS + [CH]1CCC1 | 91.5 |
| C-H | O=C(O[CH]S)OCC1CCC1 + hydrogen atom, [H] | 97.2 |
| C-H | O=C(O[CH]C1CCC1)OCS + hydrogen atom, [H] | 97.2 |
| C-H | O=C(OCS)OC[C]1CCC1 + hydrogen atom, [H] | 98.8 |
| C-H | O=C(OCS)OCC1C[CH]C1 + hydrogen atom, [H] | 99.9 |
| C-H | O=C(OCS)OCC1[CH]CC1 + hydrogen atom, [H] | 100.4 |
| C-O | O=[C]OCC1CCC1 + [O]CS | 101.5 |
| C-O | O=[C]OCS + [O]CC1CCC1 | 102.9 |

## C#CCC(=O)N(C)CCN

| bond | radicals formed | bond dissociation enthalpy (kcal/mol) |
| --- | --- | --- |
| C-C | C#C[CH2] + CN([C]=O)CCN | 73.5 |
| C-C | C#CCC(=O)N([CH2])C + [CH2]N | 77.2 |
| C-N | C#CCC(=O)N(C)C[CH2] + amino radical, [NH2] | 87.6 |
| C-H | C#C[CH]C(=O)N(C)CCN + hydrogen atom, [H] | 88.5 |
| C-N | C#CCC(=O)[N]CCN + methyl radical, [CH3] | 88.6 |
| C-H | C#CCC(=O)N(C)C[CH]N + hydrogen atom, [H] | 90.6 |
| C-N | C#CCC(=O)[N]C + [CH2]CN | 91.6 |
| C-N | C#CC[C]=O + C[N]CCN | 91.7 |
| C-H | C#CCC(=O)N([CH2])CCN + hydrogen atom, [H] | 93.4 |
| C-H | C#CCC(=O)N(C)[CH]CN + hydrogen atom, [H] | 94.7 |
| N-H | C#CCC(=O)N(C)CC[NH] + hydrogen atom, [H] | 101.1 |
| C-C | [C]#C + [CH2]C(=O)N(C)CCN | 121.3 |
| C-H | [C]#CCC(=O)N(C)CCN + hydrogen atom, [H] | 133.3 |

## CC(=O)ON1CCCCC1

| bond | radicals formed | bond dissociation enthalpy (kcal/mol) |
| --- | --- | --- |
| N-O | CC([O])=O + C1CC[N]CC1 | 55.2 |
| C-O | acetyl radical, C[C]=O + [O]N1CCCCC1 | 66.4 |
| C-C | methyl radical, [CH3] + O=[C]ON1CCCCC1 | 91.6 |
| C-H | CC(=O)ON1[CH]CCCC1 + hydrogen atom, [H] | 95.3 |
| C-H | [CH2]C(=O)ON1CCCCC1 + hydrogen atom, [H] | 98.5 |
| C-H | CC(=O)ON1CC[CH]CC1 + hydrogen atom, [H] | 99.5 |
| C-H | CC(=O)ON1C[CH]CCC1 + hydrogen atom, [H] | 100.4 |